## Calculated geometry (isolated molecules, Å, at the energy minimum)

### CC(C)[C@@H]1[C@H]2[C@@H](CC[C@H]2CS(C)(=O)=O)CS[C@@H]1F, C13H23FO2S2

Rotational constants (GHz): 0.498, 0.263, 0.221

41
C13H23FO2S2
C 0.64 -3.27 -0.85
C 0.63 -1.75 -0.99
C 1.28 -1.36 -2.31
C -0.79 -1.14 -0.91
C -0.81 0.40 -0.79
C -1.96 0.98 0.02
C -1.73 2.49 -0.11
C -0.19 2.63 -0.29
C 0.38 1.20 -0.22
C 0.73 0.82 1.23
S 2.45 1.13 1.52
C 2.68 0.64 3.20
O 2.68 2.54 1.43
O 3.21 0.23 0.69
C -3.30 0.45 -0.43
S -3.43 -1.33 -0.02
C -1.70 -1.82 0.10
F -1.20 -1.63 1.39
H -0.01 -3.73 -1.60
H 0.33 -3.60 0.14
H 1.65 -3.64 -1.03
H 1.24 -1.34 -0.18
H 1.25 -0.28 -2.49
H 2.32 -1.67 -2.34
H 0.76 -1.84 -3.14
H -1.26 -1.39 -1.87
H -0.93 0.79 -1.81
H -1.84 0.69 1.06
H -2.10 3.03 0.76
H -2.25 2.88 -0.99
H 0.04 3.07 -1.26
H 0.27 3.28 0.46
H 1.27 1.09 -0.83
H 0.17 1.41 1.96
H 0.56 -0.24 1.44
H 2.06 1.25 3.85
H 2.45 -0.42 3.30
H 3.73 0.81 3.41
H -4.13 0.93 0.08
H -3.43 0.59 -1.51
H -1.73 -2.89 -0.06

### CC(C)[C@@H]1[C@@H](N)CC[C@@]1(C)/N=C/c1n[nH]nc1C(C)(C)C, C16H29N5

Rotational constants (GHz): 0.511, 0.180, 0.172

50
C16H29N5
C -1.25 -3.75 -0.52
C -0.05 -2.80 -0.59
C 0.47 -2.57 0.82
C -0.43 -1.50 -1.30
C -1.00 -1.70 -2.72
N -2.47 -1.73 -2.66
C -0.40 -0.57 -3.59
C 0.13 0.44 -2.58
C 0.69 -0.43 -1.44
C 2.02 -1.03 -1.86
N 0.71 0.40 -0.24
C 1.81 0.68 0.34
C 1.90 1.51 1.53
N 3.12 1.67 2.06
N 2.91 2.43 3.10
N 1.66 2.80 3.33
C 0.97 2.23 2.34
C -0.52 2.43 2.23
C -1.23 1.07 2.34
C -0.86 3.09 0.89
C -1.00 3.34 3.36
H -0.95 -4.69 -0.04
H -1.65 -3.98 -1.50
H -2.05 -3.31 0.07
H 0.73 -3.29 -1.18
H 0.67 -3.53 1.31
H 1.39 -1.99 0.84
H -0.27 -2.04 1.42
H -1.22 -1.02 -0.70
H -0.69 -2.67 -3.11
H -2.85 -1.83 -3.59
H -2.81 -0.85 -2.30
H 0.41 -0.95 -4.21
H -1.15 -0.15 -4.26
H -0.69 1.04 -2.17
H 0.88 1.13 -2.98
H 2.74 -0.26 -2.13
H 2.46 -1.64 -1.06
H 1.89 -1.68 -2.72
H 2.78 0.31 0.01
H 3.66 2.72 3.70
H -0.91 0.41 1.55
H -1.02 0.61 3.31
H -2.31 1.22 2.27
H -1.94 3.23 0.81
H -0.53 2.46 0.06
H -0.38 4.07 0.82
H -0.53 4.31 3.32
H -2.08 3.47 3.28
H -0.79 2.90 4.34

### CC(C)[C@@H]1[C@@H](N)CC[C@@]1(C)/N=C\c1n[nH]nc1C(C)(C)C, C16H29N5

Rotational constants (GHz): 0.585, 0.183, 0.154

50
C16H29N5
C 0.88 2.88 3.25
C 0.50 1.76 2.28
C 1.71 0.84 2.09
C -0.03 2.32 0.96
C -1.23 3.29 1.13
N -0.89 4.72 1.17
C -2.15 3.01 -0.08
C -1.32 2.17 -1.04
C -0.47 1.29 -0.11
C -1.32 0.18 0.53
N 0.72 0.83 -0.83
C 0.77 -0.19 -1.57
C -0.27 -1.17 -1.96
N -1.40 -0.79 -2.57
N -2.03 -1.93 -2.78
N -1.41 -3.03 -2.38
C -0.27 -2.58 -1.85
C 0.76 -3.51 -1.26
C 0.21 -4.93 -1.18
C 2.01 -3.50 -2.15
C 1.13 -3.03 0.15
H 1.65 3.52 2.81
H 0.02 3.50 3.52
H 1.28 2.46 4.17
H -0.30 1.18 2.75
H 2.08 0.50 3.06
H 1.47 -0.03 1.48
H 2.51 1.38 1.58
H 0.79 2.89 0.49
H -1.75 3.07 2.06
H -0.19 4.89 1.88
H -0.47 4.99 0.29
H -3.04 2.46 0.24
H -2.50 3.95 -0.52
H -0.63 2.81 -1.61
H -1.90 1.58 -1.74
H -1.94 -0.33 -0.21
H -1.99 0.62 1.27
H -0.70 -0.55 1.03
H 1.75 -0.39 -2.02
H -2.91 -1.97 -3.25
H 0.96 -5.58 -0.75
H -0.05 -5.30 -2.17
H -0.69 -4.97 -0.56
H 2.45 -2.50 -2.22
H 2.76 -4.17 -1.73
H 1.76 -3.84 -3.16
H 0.26 -3.03 0.80
H 1.56 -2.03 0.14
H 1.87 -3.71 0.58

### CC(C)[C@@H]1[C@@H](N)CC[C@]1(C)/N=C\c1n[nH]nc1C(C)(C)C, C16H29N5

Rotational constants (GHz): 0.587, 0.189, 0.160

50
C16H29N5
C 0.33 -4.30 -1.70
C 0.42 -2.81 -1.39
C 1.89 -2.41 -1.33
C -0.35 -2.49 -0.11
C -1.85 -2.90 -0.20
N -2.09 -4.06 0.67
C -2.66 -1.70 0.32
C -1.66 -0.93 1.17
C -0.34 -1.01 0.38
C 0.83 -0.70 1.31
N -0.55 -0.18 -0.81
C 0.08 0.87 -1.14
C 1.24 1.57 -0.53
N 2.48 1.10 -0.64
N 3.21 2.03 -0.04
N 2.56 3.07 0.45
C 1.28 2.82 0.14
C 0.17 3.77 0.49
C 0.71 4.92 1.33
C -0.43 4.33 -0.80
C -0.92 3.04 1.28
H 0.80 -4.89 -0.91
H 0.85 -4.53 -2.63
H -0.70 -4.65 -1.81
H -0.05 -2.26 -2.21
H 2.03 -1.34 -1.24
H 2.41 -2.74 -2.23
H 2.38 -2.89 -0.47
H 0.08 -3.08 0.71
H -2.11 -3.10 -1.24
H -3.04 -4.38 0.57
H -1.49 -4.83 0.39
H -3.53 -2.03 0.89
H -3.00 -1.09 -0.51
H -1.95 0.11 1.36
H -1.51 -1.43 2.12
H 0.80 -1.40 2.14
H 1.80 -0.78 0.83
H 0.75 0.31 1.72
H -0.29 1.35 -2.05
H 4.21 1.95 0.03
H 1.49 5.47 0.80
H 1.14 4.56 2.27
H -0.10 5.61 1.57
H 0.33 4.86 -1.38
H -0.85 3.54 -1.43
H -1.23 5.04 -0.57
H -0.52 2.61 2.19
H -1.36 2.23 0.69
H -1.71 3.74 1.54

### CC(C)[C@@H]1[C@@H](N)CC[C@@H]2C[C@]21Cl, C10H18ClN

Rotational constants (GHz): 1.014, 0.803, 0.586

30
C10H18ClN
C -0.02 2.57 1.18
C 0.38 1.12 1.39
C 1.81 1.04 1.91
C 0.25 0.33 0.08
C -1.22 0.27 -0.49
N -1.21 0.96 -1.79
C -1.85 -1.14 -0.69
C -0.96 -2.27 -1.31
C 0.42 -1.69 -1.25
C 1.78 -1.91 -0.64
C 0.74 -1.10 0.09
Cl 0.13 -2.02 1.51
H 0.65 3.05 0.46
H -1.04 2.67 0.80
H 0.05 3.13 2.11
H -0.29 0.67 2.13
H 1.92 1.61 2.84
H 2.11 0.01 2.11
H 2.51 1.46 1.18
H 0.86 0.84 -0.67
H -1.87 0.77 0.23
H -0.88 1.91 -1.68
H -2.15 1.02 -2.15
H -2.21 -1.47 0.28
H -2.74 -0.99 -1.31
H -1.25 -2.49 -2.33
H -1.07 -3.18 -0.72
H 0.49 -0.89 -1.98
H 2.60 -1.41 -1.14
H 2.04 -2.84 -0.15

### CC(C)[C@@H]1[C@@H](N)c2ccccc2[C@@H]1/C=N\O, C13H18N2O

Rotational constants (GHz): 0.698, 0.469, 0.301

34
C13H18N2O
C 0.67 2.44 -1.74
C 0.12 1.02 -1.87
C 0.63 0.39 -3.16
C 0.48 0.20 -0.63
C 0.06 -1.30 -0.65
N 0.97 -2.25 -1.28
C -0.11 -1.62 0.81
C -0.18 -2.87 1.41
C -0.31 -2.95 2.79
C -0.38 -1.79 3.56
C -0.31 -0.53 2.96
C -0.17 -0.46 1.58
C -0.10 0.76 0.70
C -1.49 1.30 0.54
N -1.94 2.46 0.85
O -0.92 3.29 1.37
H 0.29 2.95 -0.85
H 0.40 3.04 -2.61
H 1.76 2.42 -1.68
H -0.97 1.08 -1.93
H 0.14 -0.56 -3.37
H 1.71 0.23 -3.12
H 0.42 1.05 -4.01
H 1.57 0.21 -0.52
H -0.90 -1.40 -1.17
H 1.12 -2.02 -2.25
H 1.87 -2.21 -0.82
H -0.11 -3.77 0.80
H -0.36 -3.91 3.27
H -0.47 -1.86 4.63
H -0.36 0.37 3.55
H 0.53 1.54 1.12
H -2.26 0.65 0.16
H -1.40 4.10 1.55